**Geometry, computed (isolated molecules, Å, at the energy minimum)**

CC(=O)NC1(C(C)=O)CCCCCC1, C11H19NO2

Rotational constants (GHz): 1.023, 0.527, 0.435

33
CC(=O)NC1(C(C)=O)CCCCCC1
C 2.8100 -0.5262 -2.6021
C 1.3723 -0.2781 -2.2160
O 0.4467 -0.4677 -2.9875
N 1.1745 0.1681 -0.9475
C -0.1458 0.2877 -0.3355
C -1.0417 1.2353 -1.1594
C -0.3886 2.3564 -1.9266
O -2.2453 1.1250 -1.1087
C -0.8137 -1.0834 -0.1976
C -0.3168 -1.9366 0.9698
C -1.1111 -1.7117 2.2559
C -0.9054 -0.3589 2.9295
C -1.0660 0.8616 2.0235
C 0.0746 1.0003 1.0142
H 3.5146 0.0133 -1.9722
H 2.9477 -0.2365 -3.6394
H 3.0123 -1.5932 -2.5185
H 1.9770 0.2644 -0.3513
H -0.0385 1.9609 -2.8791
H 0.4690 2.7682 -1.3975
H -1.1293 3.1287 -2.1095
H -1.8867 -0.9246 -0.1005
H -0.6683 -1.5987 -1.1459
H 0.7522 -1.7751 1.1459
H -0.4156 -2.9868 0.6920
H -2.1714 -1.8343 2.0179
H -0.8636 -2.4946 2.9759
H 0.0973 -0.3249 3.3678
H -1.6055 -0.2780 3.7632
H -2.0267 0.8399 1.5051
H -1.0749 1.7530 2.6521
H 0.2824 2.0541 0.8146
H 0.9843 0.5924 1.4670

CN(C)CC(=S)C(C)(C)C, C8H17NS

Rotational constants (GHz): 1.464, 0.864, 0.691

27
CN(C)CC(=S)C(C)(C)C
C 2.5354 -1.3050 -0.6575
N 1.2422 -0.6667 -0.8332
C 0.9315 -0.5527 -2.2498
C 1.2531 0.6498 -0.2086
C -0.1341 1.2372 -0.0413
S -0.4845 2.6493 -0.7675
C -1.1464 0.4661 0.8045
C -2.1479 1.4093 1.4691
C -0.4493 -0.3570 1.8919
C -1.9150 -0.4858 -0.1270
H 2.7413 -1.4333 0.4044
H 3.3539 -0.7198 -1.1033
H 2.5221 -2.2866 -1.1282
H -0.0379 -0.0771 -2.3847
H 1.6824 0.0442 -2.7882
H 0.8941 -1.5470 -2.6919
H 1.8664 1.3625 -0.7755
H 1.6941 0.5464 0.7856
H -2.7212 1.9656 0.7320
H -1.6407 2.1272 2.1138
H -2.8356 0.8225 2.0793
H 0.2224 -1.0970 1.4613
H -1.2040 -0.8824 2.4774
H 0.1118 0.2841 2.5736
H -2.6728 -1.0136 0.4537
H -2.4157 0.0769 -0.9151
H -1.2459 -1.2170 -0.5753

ClC1=CCC[C@@H]1Oc1ccccc1, C11H11ClO

Rotational constants (GHz): 1.422, 0.391, 0.342

24
ClC1=CCC[C@@H]1Oc1ccccc1
Cl 2.4378 1.4184 2.6411
C 0.9104 0.6492 2.4995
C 0.2919 -0.0618 3.4397
C -0.9977 -0.6299 2.9208
C -1.2048 0.1122 1.5858
C 0.1707 0.6731 1.1951
O 0.8873 -0.1746 0.3021
C 0.5563 -0.1246 -1.0190
C -0.4906 0.6268 -1.5465
C -0.7272 0.5981 -2.9214
C 0.0602 -0.1690 -3.7653
C 1.1022 -0.9218 -3.2251
C 1.3508 -0.9026 -1.8632
H 0.6787 -0.2365 4.4323
H -0.9062 -1.7082 2.7777
H -1.8275 -0.4677 3.6079
H -1.6040 -0.5250 0.7998
H -1.8958 0.9424 1.7319
H 0.1250 1.6775 0.7699
H -1.1272 1.2253 -0.9131
H -1.5425 1.1828 -3.3239
H -0.1325 -0.1853 -4.8279
H 1.7265 -1.5243 -3.8696
H 2.1580 -1.4743 -1.4287

CN[C@@]1(OC)CC[C@H](CCO)C1, C9H19NO2

Rotational constants (GHz): 1.413, 0.694, 0.605

31
CN[C@@]1(OC)CC[C@H](CCO)C1
C -1.1352 3.0940 -0.4983
N -0.9379 1.8437 -1.2153
C -0.2842 0.7755 -0.4917
O -0.0385 -0.2747 -1.4313
C 0.9029 0.0168 -2.4524
C 1.0037 1.1908 0.2176
C 1.3403 -0.0509 1.0371
C -0.0249 -0.5379 1.5743
C -0.1346 -2.0526 1.7714
C 0.1595 -2.9494 0.5757
O -0.7572 -2.8181 -0.4929
C -1.0778 0.0976 0.6290
H -1.7929 3.7275 -1.0891
H -1.5801 2.9786 0.4977
H -0.1875 3.6169 -0.3887
H -1.8260 1.4906 -1.5485
H 0.7756 -0.7467 -3.2146
H 1.9254 -0.0307 -2.0717
H 0.7132 1.0001 -2.8793
H 1.7868 1.5109 -0.4676
H 0.7822 2.0249 0.8848
H 2.0470 0.1530 1.8401
H 1.7892 -0.8024 0.3881
H -0.1644 -0.0952 2.5628
H 0.5604 -2.3435 2.5662
H -1.1389 -2.2864 2.1329
H 1.1837 -2.7928 0.2220
H 0.0958 -3.9864 0.9053
H -0.5553 -1.9875 -0.9427
H -1.7808 -0.6249 0.2193
H -1.6497 0.8595 1.1597

NS(=O)(=O)[C@@]1([C@@H](O)/C=N/O)COC[C@H]1S, C6H12N2O5S2

Rotational constants (GHz): 0.729, 0.385, 0.382

27
NS(=O)(=O)[C@@]1([C@@H](O)/C=N/O)COC[C@H]1S
N 2.2258 -1.4495 -0.5940
S 1.1173 -1.1170 0.5451
O 0.3455 -2.2998 0.8097
O 1.7999 -0.4573 1.6118
C -0.0209 0.0720 -0.2057
C -1.3571 0.0522 0.5699
O -2.0941 -1.1304 0.3532
C -1.1983 0.3483 2.0340
N -1.5654 1.4972 2.4394
O -1.3600 1.6311 3.8132
C 0.6148 1.4656 -0.2181
O 1.4714 1.4801 -1.3425
C 0.8717 0.7077 -2.3737
C -0.2538 -0.1157 -1.7200
S -0.3205 -1.7651 -2.4596
H 2.0861 -2.3368 -1.0526
H 3.1630 -1.2454 -0.2835
H -1.9511 0.8638 0.1477
H -1.5304 -1.8651 0.6317
H -0.7927 -0.3970 2.7128
H -1.6888 2.5152 3.9907
H 1.1991 1.6834 0.6702
H -0.1853 2.2093 -0.3155
H 1.6427 0.0717 -2.8061
H 0.4652 1.3569 -3.1510
H -1.2139 0.3572 -1.9232
H -1.4703 -2.1326 -1.8838